Reaction enthalpies from bond strengths, computed (gas phase, 298.15 K, bond dissociation enthalpies in kJ/mol, from a machine-learned potential, ±2 kJ/mol)

C#Cc1cnco1 + ClCl (chlorine) → Cl (hydrogen chloride) + C#Cc1cnc(Cl)o1: ΔH -106 kJ/mol
  broken: H-C in C#Cc1cnco1 498, Cl-Cl in ClCl (chlorine) 242
  formed: H-Cl in Cl (hydrogen chloride) 431, C-Cl in C#Cc1cnc(Cl)o1 415